# Reaction thermochemistry (calculated, gas phase, 298.15 K, from a machine-learned potential, ±3 kJ/mol)

reaction: type; heat of reaction (kJ/mol); ΔG (kJ/mol)
- C1CSC2CCCC2C1 + ClCl -> ClC1CCC2CCCC2S1 + Cl: chlorination of a saturated carbon; -125; -123
- C1CSC2CCOC2C1 + ClCl -> ClC1CC2SCCCC2O1 + Cl: chlorination of a saturated carbon; -139; -136